**Conformers (computed, isolated molecules, atoms numbered as in the SMILES, hydrogens last, ±0.4 kJ/mol)**

C=C[C@@H](O)C(C)(C)C:

| conformer | shape | energy above the lowest (kJ/mol) |
| --- | --- | --- |
| 1 | C1-C2-C3-O4 120°; C2-C3-O4-H13 -51°; C2-C3-C5-C6 179° | 0.00 |
| 2 | C1-C2-C3-O4 4°; C2-C3-O4-H13 57°; C2-C3-C5-C6 58° | 4.54 |
| 3 | C1-C2-C3-O4 -121°; C2-C3-O4-H13 51°; C2-C3-C5-C6 -66° | 19.82 |

CS(=O)(=O)/C=N\OC(=O)Cc1ccc(N)cc1:

| conformer | shape | energy above the lowest (kJ/mol) |
| --- | --- | --- |
| 1 | C1-S2-C5-N6 -60°; C5-N6-O7-C8 172°; N6-O7-C8-O9 -6°; O7-C8-C10-C11 40°; C8-C10-C11-C12 82° | 0.00 |
| 2 | C1-S2-C5-N6 59°; C5-N6-O7-C8 -171°; N6-O7-C8-O9 6°; O7-C8-C10-C11 -42°; C8-C10-C11-C12 99° | 1.98 |

CC(=O)Nc1cc(Br)cc(C(C)(C)C)n1:

| conformer | shape | energy above the lowest (kJ/mol) |
| --- | --- | --- |
| 1 | C1-C2-N4-C5 -178°; C2-N4-C5-C6 -1°; C9-C10-C11-C12 0° | 0.00 |
| 2 | C1-C2-N4-C5 178°; C2-N4-C5-C6 0°; C9-C10-C11-C12 -180° | 3.64 |
| 3 | C1-C2-N4-C5 0°; C2-N4-C5-C6 -180°; C9-C10-C11-C12 0° | 14.25 |
| 4 | C1-C2-N4-C5 0°; C2-N4-C5-C6 179°; C9-C10-C11-C12 -180° | 18.45 |
| 5 | C1-C2-N4-C5 0°; C2-N4-C5-C6 0°; C9-C10-C11-C12 0° | 18.87 |

CN(C)CC(C)(C)[C@@H](Oc1nnon1)OC(F)(F)F:

| conformer | shape | energy above the lowest (kJ/mol) |
| --- | --- | --- |
| 1 | C1-N2-C4-C5 -102°; N2-C4-C5-C6 -177°; C4-C5-C8-O9 180°; C5-C8-O9-C10 -132°; C8-O9-C10-N11 -176° | 0.00 |
| 2 | C1-N2-C4-C5 99°; N2-C4-C5-C6 172°; C4-C5-C8-O9 57°; C5-C8-O9-C10 -136°; C8-O9-C10-N11 176° | 0.06 |
| 3 | C1-N2-C4-C5 -100°; N2-C4-C5-C6 -176°; C4-C5-C8-O9 -178°; C5-C8-O9-C10 -137°; C8-O9-C10-N11 18° | 3.04 |
| 4 | C1-N2-C4-C5 -80°; N2-C4-C5-C6 81°; C4-C5-C8-O9 76°; C5-C8-O9-C10 -118°; C8-O9-C10-N11 -14° | 5.63 |
| 5 | C1-N2-C4-C5 112°; N2-C4-C5-C6 -60°; C4-C5-C8-O9 62°; C5-C8-O9-C10 -121°; C8-O9-C10-N11 -171° | 7.08 |

CP(C)(=O)/C=C/C1CC1:

| conformer | shape | energy above the lowest (kJ/mol) |
| --- | --- | --- |
| 1 | C1-P2-C5-C6 125°; C5-C6-C7-C8 146° | 0.00 |
| 2 | C1-P2-C5-C6 125°; C5-C6-C7-C8 35° | 7.26 |
| 3 | C1-P2-C5-C6 4°; C5-C6-C7-C8 -5° | 16.18 |

CC(C)c1cccc(NCN)c1:

| conformer | shape | energy above the lowest (kJ/mol) |
| --- | --- | --- |
| 1 | C1-C2-C4-C5 -63°; C7-C8-N9-C10 -158°; C8-N9-C10-N11 61°; N9-C10-N11-H26 -57° | 0.00 |
| 2 | C1-C2-C4-C5 118°; C7-C8-N9-C10 -168°; C8-N9-C10-N11 -85°; N9-C10-N11-H26 -56° | 2.73 |
| 3 | C1-C2-C4-C5 59°; C7-C8-N9-C10 -13°; C8-N9-C10-N11 85°; N9-C10-N11-H26 -62° | 3.20 |
| 4 | C1-C2-C4-C5 61°; C7-C8-N9-C10 -168°; C8-N9-C10-N11 -85°; N9-C10-N11-H26 -56° | 3.39 |
| 5 | C1-C2-C4-C5 64°; C7-C8-N9-C10 24°; C8-N9-C10-N11 68°; N9-C10-N11-H26 176° | 4.85 |